Effects of one substituent (calculated, isolated molecules, 298.15 K, ±1.8 to 4 kJ/mol)

**Hydration of the carbonyl group with O**

| substituent | molecule | product | reaction enthalpy (kJ/mol) |
| --- | --- | --- | --- |
| trifluoromethyl | C[Si](C)(C)CC(=O)CC(O)C(F)(F)F | C[Si](C)(C)CC(O)(O)CC(O)C(F)(F)F | -12.6 |
| vinyl | C=CC(O)CC(=O)C[Si](C)(C)C | C=CC(O)CC(O)(O)C[Si](C)(C)C | -11.0 |
| hydroxymethyl | C[Si](C)(C)CC(=O)CC(O)CO | C[Si](C)(C)CC(O)(O)CC(O)CO | -10.1 |
| chloromethyl | C[Si](C)(C)CC(=O)CC(O)CCl | C[Si](C)(C)CC(O)(O)CC(O)CCl | -9.5 |
| H | C[Si](C)(C)CC(=O)CCO | C[Si](C)(C)CC(O)(O)CCO | -9.4 |
| benzyl | C[Si](C)(C)CC(=O)CC(O)Cc1ccccc1 | C[Si](C)(C)CC(O)(O)CC(O)Cc1ccccc1 | -0.3 |

**Proton affinity**

| substituent | molecule | product | proton affinity (kJ/mol) |
| --- | --- | --- | --- |
| nitro | O=C(CC1CC1)C[N+](=O)[O-] | O=[N+]([O-])CC(=[OH+])CC1CC1 | 810.5 |
| trifluoromethyl | O=C(CC1CC1)CC(F)(F)F | [OH+]=C(CC1CC1)CC(F)(F)F | 816.3 |
| bromo | O=C(CBr)CC1CC1 | [OH+]=C(CBr)CC1CC1 | 828.7 |
| methylsulfonyl | CS(=O)(=O)CC(=O)CC1CC1 | CS(=O)(=O)CC(=[OH+])CC1CC1 | 833.3 |
| ethyl | CCCC(=O)CC1CC1 | CCCC(=[OH+])CC1CC1 | 863.4 |
| methoxy | COCC(=O)CC1CC1 | COCC(=[OH+])CC1CC1 | 865.6 |
| methylthio | CSCC(=O)CC1CC1 | CSCC(=[OH+])CC1CC1 | 869.4 |
| hydroxymethyl | O=C(CCO)CC1CC1 | OCCC(=[OH+])CC1CC1 | 875.5 |

| substituent | molecule | product | proton affinity (kJ/mol) |
| --- | --- | --- | --- |
| trifluoromethyl | FC(F)(F)C1CCOC1 | FC(F)(F)C1CC[OH+]C1 | 794.3 |
| nitro | O=[N+]([O-])C1CCOC1 | O=[N+]([O-])C1CC[OH+]C1 | 800.5 |
| fluoro | FC1CCOC1 | FC1CC[OH+]C1 | 802.7 |
| ethynyl | C#CC1CCOC1 | C#CC1CC[OH+]C1 | 820.4 |
| phenyl | c1ccc(C2CCOC2)cc1 | c1ccc(C2CC[OH+]C2)cc1 | 835.8 |
| tert-butyl | CC(C)(C)C1CCOC1 | CC(C)(C)C1CC[OH+]C1 | 839.4 |
| amino | NC1CCOC1 | NC1CC[OH+]C1 | 854.2 |
| benzyl | c1ccc(CC2CCOC2)cc1 | c1ccc(CC2CC[OH+]C2)cc1 | 869.8 |